## Conformers, calculated (isolated molecules, atoms numbered as in the SMILES, hydrogens last, ±0.1 kcal/mol)

### O=C(O)N(Cl)Cc1ccccc1

conformer: shape | energy above the lowest (kcal/mol)
- 1: O1-C2-O3-H13 1°; O1-C2-N4-Cl5 167°; C2-N4-C6-C7 86°; N4-C6-C7-C8 101° | 0.00
- 2: O1-C2-O3-H13 1°; O1-C2-N4-Cl5 166°; C2-N4-C6-C7 82°; N4-C6-C7-C8 95° | 0.02
- 3: O1-C2-O3-H13 -2°; O1-C2-N4-Cl5 -12°; C2-N4-C6-C7 84°; N4-C6-C7-C8 100° | 1.42
- 4: O1-C2-O3-H13 169°; O1-C2-N4-Cl5 10°; C2-N4-C6-C7 77°; N4-C6-C7-C8 47° | 7.04

### O=C(O)N(Cl)c1ccc(Cl)cc1

- 1: O1-C2-O3-H13 0°; O1-C2-N4-Cl5 6°; C2-N4-C6-C7 65° | 0.00
- 2: O1-C2-O3-H13 0°; O1-C2-N4-Cl5 179°; C2-N4-C6-C7 -1° | 0.83
- 3: O1-C2-O3-H13 -180°; O1-C2-N4-Cl5 12°; C2-N4-C6-C7 114° | 3.88
- 4: O1-C2-O3-H13 -180°; O1-C2-N4-Cl5 -179°; C2-N4-C6-C7 1° | 4.32

### O=C(O)N(F)Cl

- 1: O1-C2-O3-H7 1°; O1-C2-N4-F5 156° | 0.00
- 2: O1-C2-O3-H7 0°; O1-C2-N4-F5 -16° | 0.04
- 3: O1-C2-O3-H7 176°; O1-C2-N4-F5 -161° | 0.34
- 4: O1-C2-O3-H7 179°; O1-C2-N4-F5 -13° | 2.47

### O=C(O)N(F)S

- 1: O1-C2-O3-H7 -177°; O1-C2-N4-F5 161°; C2-N4-S6-H8 48° | 0.00
- 2: O1-C2-O3-H7 1°; O1-C2-N4-F5 161°; C2-N4-S6-H8 54° | 0.23
- 3: O1-C2-O3-H7 0°; O1-C2-N4-F5 -166°; C2-N4-S6-H8 132° | 0.64
- 4: O1-C2-O3-H7 -1°; O1-C2-N4-F5 -12°; C2-N4-S6-H8 -136° | 1.08

### O=C(O)N(F)[N+](=O)[O-]

- 1: O1-C2-O3-H9 -175°; O1-C2-N4-F5 14°; C2-N4-N6-O7 58°; hydrogen bond O3-H···O7 1.80 Å | 0.00
- 2: O1-C2-O3-H9 -2°; O1-C2-N4-F5 16°; C2-N4-N6-O7 75° | 1.82
- 3: O1-C2-O3-H9 -176°; O1-C2-N4-F5 155°; C2-N4-N6-O7 104° | 2.71

### O=C(O)N(F)[SiH3]

- 1: O1-C2-O3-H7 0°; O1-C2-N4-F5 -179° | 0.00
- 2: O1-C2-O3-H7 180°; O1-C2-N4-F5 179° | 1.08
- 3: O1-C2-O3-H7 0°; O1-C2-N4-F5 0° | 1.38